# Enthalpies of isomers, calculated (gas phase, 298.15 K)

## C6H10FNO2 (±0.5 kcal/mol)

isomer	enthalpy above the lowest of these (kcal/mol)
COC(=O)N1CCC[C@H]1F	0.0
COC(=O)[C@]1(F)CCNC1	16.8
CCO[C@H]1C[C@](F)(C=O)N1	43.1

## C14H17N (±0.7 kcal/mol)

isomer	enthalpy above the lowest of these (kcal/mol)
C=C(C)[C@H]1CCC=C1c1ccc(N)cc1	0.0
C=C[C@H]1C=CCC[C@@H]1c1ccc(N)cc1	3.9
C=C(C)[C@H]1C=CCC[C@@H]1c1ccncc1	6.9
Nc1ccc(C2=CCC[C@H]2C2CC2)cc1	10.1
C1=C[C@H](C2CC2)[C@@H](c2ccncc2)CC1	15.3
Nc1ccc([C@H]2C=C(C3CCC3)C2)cc1	32.9

## C5H7F3O (±0.19 kcal/mol)

isomer	enthalpy above the lowest of these (kcal/mol)
O[C@@H]1C[C@H](C(F)(F)F)C1	0.0
O[C@@H]1C[C@@H](C(F)(F)F)C1	0.4

## C15H19F3N2O3S (±0.3 kcal/mol)

isomer	enthalpy above the lowest of these (kcal/mol)
O=[N+]([O-])[C@H]1CCSCC[C@H]1NCCOc1cccc(C(F)(F)F)c1	0.0
O=[N+]([O-])[C@H]1CCSCC[C@@H]1NCCOc1cccc(C(F)(F)F)c1	2.2

## C10H11NOS2 (±0.6 kcal/mol)

isomer	enthalpy above the lowest of these (kcal/mol)
N[C@](O)(Cc1cccs1)c1cccs1	0.0
N#CCCSSCOc1ccccc1	8.5
COCSSCc1ccc(C#N)cc1	10.5
C=C[C@H](S/C=C\c1cccs1)C(N)=O	14.7
C[S@](=O)CSCc1ccc(C#N)cc1	16.6

## C10H14N2S (±0.6 kcal/mol)

isomer	enthalpy above the lowest of these (kcal/mol)
CC(C)(C)c1ncc2c(n1)SCC2	0.0
c1ccc(NC[C@H]2CCCS2)nc1	5.8
c1[nH]nc2c1CS[C@H]1CCCC[C@H]21	9.5
c1n[nH]c2c1[C@H]1SCCC[C@@H]1CC2	9.7
C[C@H]1c2nsc(N)c2C[C@H]2CC[C@H]21	19.8
c1ccc(NCN2CCSC2)cc1	20.3
C(=N\[C@H]1CCCCN1)/c1cccs1	22.8
c1ccc(SCN2CCNC2)cc1	28.3